Calculated enthalpies of homolysis of C#CC1CCCC(C)C1 (gas phase, 298.15 K, ±2 kJ/mol):

bond: radicals formed, enthalpy of homolysis (kJ/mol)
C-C: [C]#C + CC1C[CH]CCC1, 521
C-C: C#CC1C[CH]CCC1 + [CH3] (methyl radical), 374
C-H: [C]#CC1CCCC(C)C1 + [H] (hydrogen atom), 557
C-H: C#C[C]1CCCC(C)C1 + [H] (hydrogen atom), 365
C-H: C#CC1[CH]CCC(C)C1 + [H] (hydrogen atom), 419
C-H: C#CC1C[CH]CC(C)C1 + [H] (hydrogen atom), 414
C-H: C#CC1CC[CH]C(C)C1 + [H] (hydrogen atom), 416
C-H: C#CC1CCC[C](C)C1 + [H] (hydrogen atom), 407
C-H: C#CC1CCCC([CH2])C1 + [H] (hydrogen atom), 427
C-H: C#CC1[CH]C(C)CCC1 + [H] (hydrogen atom), 420